**Acidities, computed (isolated molecules, 298.15 K, ±2 kJ/mol)**

CC(C)C(=O)CC1CC1:

ion formed: atom; deprotonation enthalpy (kJ/mol)
CC(C)C(=O)[CH-]C1CC1: C; 1516.5
C[C-](C)C(=O)CC1CC1: C; 1533.9

CCC1CCC(N)CC1:

CCC1CCC([NH-])CC1: N; 1650.7

Sc1ccncc1Cl:

[S-]c1ccncc1Cl: S; 1372.4